**Computed geometry (gas phase, Å, at the energy minimum)**

17
C5H4F6O2
F -0.9450 1.7927 -2.9178
C 0.2895 -0.1552 1.1622
H 0.2385 -0.1844 -1.5329
H -0.2238 -0.8676 1.8082
F -2.0802 -0.0260 -2.8818
F 2.9056 -0.5131 1.9400
H 0.7153 0.6378 1.7769
C 2.2644 -1.3893 1.1616
F -2.5780 1.5754 -1.5277
O -1.6591 1.0590 0.9358
C -1.5417 0.9172 -2.1032
O 1.3118 -0.8084 0.4166
C -0.7012 0.4433 0.2148
H -2.3084 1.4496 0.3433
F 3.1382 -1.9465 0.3483
F 1.7726 -2.3328 1.9694
C -0.5983 0.3484 -1.1136

Structure: O/C(=C\C(F)(F)F)COC(F)(F)F

16
C4H7F3OSi
H -1.2249 -3.1757 -0.5468
H -1.3266 -0.2363 -0.7443
O 1.9265 0.0443 -0.9453
C 0.5071 1.4073 0.3542
C -0.3224 -0.6192 -0.9101
H 1.3258 2.0473 0.6484
H 2.5718 0.6793 -0.6224
F -1.6987 2.1593 -0.0515
F -0.6995 2.8169 1.7406
C -0.8214 1.7849 0.8980
H 1.1532 -2.8867 -0.3302
F -1.4232 0.7919 1.5771
H -0.1927 -0.7803 -1.9815
H -0.3134 -2.1032 1.4118
C 0.6996 0.3578 -0.4560
Si -0.1611 -2.2876 -0.0420

Structure: O/C(=C/C(F)(F)F)C[SiH3]

20
C8H7F3OS
H 2.5034 0.3787 -2.2617
H -2.1833 -1.6366 3.3281
F 2.9728 1.8484 0.9430
C -0.9728 -1.0410 0.0734
C -0.0807 -1.0888 -1.1221
O 1.7977 -0.2746 -2.2378
H 0.4906 0.9133 0.6082
C 1.0294 -0.0744 -1.1463
H -3.6144 -0.0063 1.8473
C 2.2428 1.9093 -0.1765
F 3.1193 1.8172 -1.2070
F 1.7336 3.1466 -0.2293
S -0.5945 -1.9200 1.5015
C -1.9761 -1.3277 2.3179
H -0.6739 -0.9401 -2.0264
C 1.1892 0.8716 -0.2123
C -2.1243 -0.3216 0.2379
H -2.5398 0.3026 -0.5394
C -2.7028 -0.4852 1.5263
H 0.3840 -2.0711 -1.2246

Structure: O/C(=C\C(F)(F)F)Cc1cccs1

16
C5H6F4O
F -2.1869 -2.2184 -0.4834
C -0.0469 0.7795 0.9056
C 0.0034 -1.4017 -0.3901
H -1.1215 0.8130 0.7510
H 1.6466 2.0137 0.2656
F 0.1876 2.0013 -1.0843
C 0.5594 -0.4961 0.4178
F 0.0736 3.1129 0.7934
H 0.5440 -2.3020 -0.6568
C 0.5601 1.9818 0.2224
H 2.2260 -1.4198 0.5609
O 1.8203 -0.6249 0.9178
H -1.8096 -0.3038 -0.8676
C -1.3412 -1.2758 -0.9949
H 0.1498 0.8670 1.9735
F -1.2647 -1.5267 -2.3310

Structure: O/C(=C/C(F)F)CC(F)F

16
C5H6F4O
C 1.1179 -0.1047 -0.5512
H -0.4804 0.7073 2.1100
C 0.0420 0.3783 0.0828
F 0.8269 1.2384 -2.4793
C -1.7516 -0.7962 1.3441
C 1.6463 0.3157 -1.8718
H -2.5365 -0.1606 0.9411
H 1.6756 -0.8923 -0.0686
C -0.3992 -0.1299 1.4165
F 2.8599 0.9160 -1.7389
F -2.1185 -1.1935 2.5902
H 1.7696 -0.5069 -2.5741
O -0.7914 1.3477 -0.3601
H 0.3132 -0.8501 1.8114
F -1.6776 -1.9137 0.5751
H -0.4962 1.6443 -1.2274

Structure: O/C(=C\C(F)F)CC(F)F

20
C7H10F2O
F -1.2012 -3.1785 1.5046
H -1.5879 0.6610 -1.3256
H 2.4919 1.3927 -0.0564
C -0.4028 -2.1246 1.1657
F 0.7490 -2.2894 1.8849
H -0.1476 -2.2291 0.1148
H 1.8848 -0.3112 -0.2396
O -1.7947 1.3495 1.0793
C 0.4261 1.2368 -0.8620
H 1.2483 0.1713 -2.6229
C 1.7980 0.7234 -0.5401
H 1.8505 1.8784 -2.4430
C -1.0595 -0.8514 1.5195
C -0.7487 0.2959 -0.7307
C -1.2057 0.1866 0.6883
H -2.0469 1.2824 2.0041
H 0.2191 2.2626 -0.5936
H -1.4142 -0.7885 2.5417
H -0.4738 -0.6814 -1.1218
C 1.4153 1.0135 -1.9672

Structure: O/C(=C/C(F)F)CC1CC1